Bond strengths, calculated (isolated molecules, 298.15 K, some bonds left out, ±0.4 kcal/mol)

CNCN

| bond | radicals formed | bond dissociation enthalpy (kcal/mol) |
| --- | --- | --- |
| N-H | CNC[NH] + hydrogen atom, [H] | 99.7 |
| N-H | C[N]CN + hydrogen atom, [H] | 93.6 |
| C-H | [CH2]NCN + hydrogen atom, [H] | 92.6 |
| C-H | CN[CH]N + hydrogen atom, [H] | 91.0 |
| C-N | methyl radical, [CH3] + [NH]CN | 80.7 |
| C-N | [CH2]NC + amino radical, [NH2] | 80.6 |
| C-N | C[NH] + [CH2]N | 78.0 |

CNCNC(C)=O

| bond | radicals formed | bond dissociation enthalpy (kcal/mol) |
| --- | --- | --- |
| N-H | CNC[N]C(C)=O + hydrogen atom, [H] | 106.8 |
| C-H | [CH2]C(=O)NCNC + hydrogen atom, [H] | 98.5 |
| C-N | CNC[NH] + acetyl radical, C[C]=O | 95.8 |
| N-H | C[N]CNC(C)=O + hydrogen atom, [H] | 94.9 |
| C-N | [CH2]NC + CC([NH])=O | 90.2 |
| C-H | CN[CH]NC(C)=O + hydrogen atom, [H] | 90.0 |
| C-C | CNCN[C]=O + methyl radical, [CH3] | 87.5 |
| C-N | methyl radical, [CH3] + CC(=O)NC[NH] | 82.1 |
| C-N | C[NH] + [CH2]NC(C)=O | 78.6 |

CNCOC

| bond | radicals formed | bond dissociation enthalpy (kcal/mol) |
| --- | --- | --- |
| N-H | C[N]COC + hydrogen atom, [H] | 96.2 |
| C-H | [CH2]OCNC + hydrogen atom, [H] | 95.8 |
| C-H | CN[CH]OC + hydrogen atom, [H] | 94.1 |
| C-H | [CH2]NCOC + hydrogen atom, [H] | 94.1 |
| C-N | C[NH] + [CH2]OC | 83.9 |
| C-N | methyl radical, [CH3] + COC[NH] | 83.1 |
| C-O | CNC[O] + methyl radical, [CH3] | 83.0 |
| C-O | [CH2]NC + methoxy radical, C[O] | 82.4 |

CNCOC(C)=O

| bond | radicals formed | bond dissociation enthalpy (kcal/mol) |
| --- | --- | --- |
| C-O | CNC[O] + acetyl radical, C[C]=O | 100.6 |
| N-H | C[N]COC(C)=O + hydrogen atom, [H] | 98.8 |
| C-H | [CH2]C(=O)OCNC + hydrogen atom, [H] | 98.4 |
| C-H | CN[CH]OC(C)=O + hydrogen atom, [H] | 97.8 |
| C-H | [CH2]NCOC(C)=O + hydrogen atom, [H] | 93.5 |
| C-C | CNCO[C]=O + methyl radical, [CH3] | 92.7 |
| C-N | C[NH] + [CH2]OC(C)=O | 88.2 |
| C-O | [CH2]NC + CC([O])=O | 87.1 |
| C-N | methyl radical, [CH3] + CC(=O)OC[NH] | 85.9 |

CNCc1ccccc1

| bond | radicals formed | bond dissociation enthalpy (kcal/mol) |
| --- | --- | --- |
| C-H | CNCc1cc[c]cc1 + hydrogen atom, [H] | 112.8 |
| C-H | CNCc1[c]cccc1 + hydrogen atom, [H] | 112.5 |
| C-H | CNCc1c[c]ccc1 + hydrogen atom, [H] | 112.3 |
| C-C | [CH2]NC + phenyl radical, [c]1ccccc1 | 94.8 |
| N-H | C[N]Cc1ccccc1 + hydrogen atom, [H] | 94.6 |
| C-H | [CH2]NCc1ccccc1 + hydrogen atom, [H] | 92.6 |
| C-N | methyl radical, [CH3] + [NH]Cc1ccccc1 | 82.0 |
| C-H | CN[CH]c1ccccc1 + hydrogen atom, [H] | 80.4 |
| C-N | C[NH] + benzyl radical, [CH2]c1ccccc1 | 70.3 |

COC(=O)CNCC(=O)OC

| bond | radicals formed | bond dissociation enthalpy (kcal/mol) |
| --- | --- | --- |
| C-O | methoxy radical, C[O] + COC(=O)CNC[C]=O | 99.6 |
| C-H | [CH2]OC(=O)CNCC(=O)OC + hydrogen atom, [H] | 99.6 |
| N-H | COC(=O)C[N]CC(=O)OC + hydrogen atom, [H] | 99.2 |
| C-C | CO[C]=O + [CH2]NCC(=O)OC | 85.6 |
| C-H | COC(=O)[CH]NCC(=O)OC + hydrogen atom, [H] | 80.4 |
| C-N | [CH2]C(=O)OC + COC(=O)C[NH] | 78.5 |